**Calculated isomers (isolated molecules, 298.15 K)**

C7H11NOS (±0.2 kcal/mol)

isomer: ΔH relative to the lowest isomer listed (kcal/mol)
- C[S@](=O)[C@H](C#N)CC1CC1: 0.0
- C[S@](=O)[C@@H](C#N)CC1CC1: 1.1

C12H14N8O2S2 (±1 kcal/mol)

- Cc1ncc(C(=O)N[C@H]2CCS[C@@H](C(=O)Nc3nnsn3)C2)nn1: 0.0
- CN(c1csc(NC(=O)Nc2nnns2)c1)c1ccn(CCO)n1: 23.1
- Oc1nnsc1NCc1cc2c([nH]1)[C@H](OCc1nnn[nH]1)SCC2: 41.8

C9H8ClN3OS (±0.7 kcal/mol)

- CC(=O)N1c2cnsc2CC[C@]1(Cl)C#N: 0.0
- Cl[C@H](OCc1nccs1)c1cncnc1: 8.3

C12H14O (±0.2 kcal/mol)

- C=CCO/C=C/Cc1ccccc1: 0.0
- C=CCO/C=C\Cc1ccccc1: 0.3

C10H9F3O2 (±0.2 kcal/mol)

- FC(F)(F)O[C@H]1C[C@@H]1/C=C/c1ccco1: 0.0
- FC(F)(F)O[C@H]1C[C@H]1/C=C/c1ccco1: 0.3
- FC(F)(F)O[C@H]1C[C@@H]1/C=C\c1ccco1: 0.8
- FC(F)(F)O[C@H]1C[C@H]1/C=C\c1ccco1: 1.5

C12H21N5O4S (±0.9 kcal/mol)

- CC(C)(C)NC(=O)n1nnc2c1[C@H](CN)O[C@H](S(C)(=O)=O)C2: 0.0
- CNCO[C@]1(NS(=O)(=O)c2ccncn2)CCO[C@@H](NC)C1: 18.0
- CN(C)C#C[C@H]1N[C@@H](C(=O)OCNNCN)[C@H](C(=O)O)CS1: 44.6
- CS(=O)(=O)[C@]12CCC[C@@]1(N)C[C@H](N(O)COc1cnn[nH]1)C2: 53.0

C8H7F3N2O2 (±0.7 kcal/mol)

- Nc1ccc(N(C(=O)O)C(F)(F)F)cc1: 0.0
- CC(=O)Cc1cncnc1OC(F)(F)F: 18.6
- O=C(NOc1ccccc1)NC(F)(F)F: 42.5

C9H10O3 (±0.5 kcal/mol)

- COc1ccccc1OC(C)=O: 0.0
- C[C@H](O)/C=C/C(=O)c1ccco1: 24.0
- C=CCC(=O)OC(=O)CC#CC: 36.7
- C#CCC(=O)/C=C/COC(C)=O: 44.0